## Computed bond lengths and angles (isolated molecules, atoms numbered as in the SMILES, hydrogens last)

### CC(=O)CB[C@@H]1CO1

bond: length (Å)
C1-C2: 1.504
C2=O3: 1.214
C2-C4: 1.507
C4-B5: 1.569
B5-C6: 1.541
C6-C7: 1.494
C7-O8: 1.406
O8-C6: 1.450

angle: value (degrees)
C1-C2-O3: 122.1
C1-C2-C4: 117.4
O3-C2-C4: 120.5
C2-C4-B5: 117.6
C4-B5-C6: 124.8
B5-C6-C7: 116.7
B5-C6-O8: 118.9
C7-C6-O8: 57.0
C6-C7-O8: 59.9
C7-O8-C6: 63.1

### O=C(O)C1(CO)CCCCCC1

bond: length (Å)
O1=C2: 1.210
C2-O3: 1.347
C2-C4: 1.516
C4-C5: 1.534
C5-O6: 1.410
C4-C7: 1.539
C7-C8: 1.532
C8-C9: 1.527
C9-C10: 1.523
C10-C11: 1.527
C11-C12: 1.530
C12-C4: 1.548

angle: value (degrees)
O1-C2-O3: 121.1
O1-C2-C4: 125.3
O3-C2-C4: 113.6
C2-C4-C5: 107.4
C2-C4-C7: 109.5
C2-C4-C12: 107.9
C5-C4-C7: 108.6
C5-C4-C12: 109.3
C7-C4-C12: 114.1
C4-C5-O6: 113.9
C4-C7-C8: 115.5
C7-C8-C9: 113.3
C8-C9-C10: 115.0
C9-C10-C11: 115.3

### CC(C)(C)[C@@H]1CO[C@H](c2ccccc2)C1

bond: length (Å)
C1-C2: 1.528
C2-C3: 1.528
C2-C4: 1.529
C2-C5: 1.538
C5-C6: 1.535
C6-O7: 1.429
O7-C8: 1.424
C8-C9: 1.501
C9:C10: 1.394
C10:C11: 1.390
C11:C12: 1.392
C12:C13: 1.390
C13:C14: 1.391
C8-C15: 1.524
C15-C5: 1.527
C14:C9: 1.393

angle: value (degrees)
C1-C2-C3: 108.7
C1-C2-C4: 108.8
C1-C2-C5: 108.8
C3-C2-C4: 109.1
C3-C2-C5: 112.7
C4-C2-C5: 108.6
C2-C5-C6: 115.5
C2-C5-C15: 117.3
C6-C5-C15: 101.6
C5-C6-O7: 107.2
C6-O7-C8: 109.4
O7-C8-C9: 110.4
O7-C8-C15: 104.2
C9-C8-C15: 114.3

### CC(=O)c1ccc2n[nH]nc2c1

bond: length (Å)
C1-C2: 1.508
C2=O3: 1.215
C2-C4: 1.495
C4:C5: 1.432
C5:C6: 1.366
C6:C7: 1.414
C7:N8: 1.348
N8:N9: 1.321
N9:N10: 1.318
N10:C11: 1.350
C11:C12: 1.410
C12:C4: 1.375
C11:C7: 1.413

angle: value (degrees)
C1-C2-O3: 120.9
C1-C2-C4: 118.7
O3-C2-C4: 120.3
C2-C4-C5: 117.3
C2-C4-C12: 121.3
C5-C4-C12: 121.4
C4-C5-C6: 122.3
C5-C6-C7: 116.8
C6-C7-N8: 130.4
C6-C7-C11: 121.1
N8-C7-C11: 108.5
C7-N8-N9: 102.0
N8-N9-N10: 119.0
N9-N10-C11: 101.9

### CC(=O)Cc1ccn[nH]1

bond: length (Å)
C1-C2: 1.503
C2=O3: 1.212
C2-C4: 1.517
C4-C5: 1.492
C5:C6: 1.380
C6:C7: 1.407
C7:N8: 1.329
N8:N9: 1.343
N9:C5: 1.352

angle: value (degrees)
C1-C2-O3: 121.9
C1-C2-C4: 115.9
O3-C2-C4: 122.2
C2-C4-C5: 116.2
C4-C5-C6: 129.9
C4-C5-N9: 124.0
C6-C5-N9: 106.0
C5-C6-C7: 104.6
C6-C7-N8: 111.8
C7-N8-N9: 104.3
N8-N9-C5: 113.3

### CC(=O)NCC(=O)c1cccc(Br)c1

bond: length (Å)
C1-C2: 1.507
C2=O3: 1.220
C2-N4: 1.355
N4-C5: 1.432
C5-C6: 1.512
C6=O7: 1.215
C6-C8: 1.490
C8:C9: 1.394
C9:C10: 1.390
C10:C11: 1.389
C11:C12: 1.391
C12-Br13: 1.887
C12:C14: 1.384
C14:C8: 1.396

angle: value (degrees)
C1-C2-O3: 122.5
C1-C2-N4: 115.9
O3-C2-N4: 121.5
C2-N4-C5: 120.5
N4-C5-C6: 109.5
C5-C6-O7: 120.6
C5-C6-C8: 118.0
O7-C6-C8: 121.4
C6-C8-C9: 122.1
C6-C8-C14: 117.8
C9-C8-C14: 120.1
C8-C9-C10: 119.9
C9-C10-C11: 120.4
C10-C11-C12: 119.1